## Acidities, computed (isolated molecules, 298.15 K, ±2 kJ/mol)

### CCCC(=O)C=CCC(C)C

| ion formed | atom | deprotonation enthalpy (kJ/mol) |
| --- | --- | --- |
| CC[CH-]C(=O)C=CCC(C)C | C | 1514.0 |

### C=CN1CCC(OC)CC1=O

| ion formed | atom | deprotonation enthalpy (kJ/mol) |
| --- | --- | --- |
| C=CN1CCC(OC)[CH-]C1=O | C | 1505.2 |